Distorted molecules: calculated positions (Å) and forces (eV/Å, ±0.009); atoms in the order of the SMILES, hydrogens last

## COCC[C@H](O)[C@@H](O)Br

Energy above the relaxed shape: 0.30 eV

C1: at (-3.11, 0.69, -0.28); force (-0.13, 0.29, 1.58)
O2: at (-1.86, 0.41, 0.30); force (-0.36, 0.90, 0.18)
C3: at (-1.27, -0.68, -0.30); force (1.34, -1.80, 1.32)
C4: at (0.11, -0.87, 0.38); force (-0.51, -1.02, -1.61)
C5: at (0.99, 0.29, 0.11); force (2.63, -1.27, 0.00)
O6: at (1.31, 0.30, -1.29); force (-0.36, 0.47, 0.44)
C7: at (2.38, 0.15, 0.86); force (-1.36, -0.72, 0.18)
O8: at (3.12, -0.93, 0.42); force (-0.42, 0.45, -0.90)
Br9: at (3.34, 1.82, 0.64); force (0.38, 0.57, -0.15)
H10: at (-3.00, 0.93, -1.30); force (0.01, 0.09, -1.44)
H11: at (-3.79, -0.13, -0.11); force (-0.30, -0.46, -0.29)
H12: at (-3.53, 1.55, 0.23); force (0.07, 0.19, 0.10)
H13: at (-1.86, -1.61, -0.09); force (0.19, 0.53, -0.47)
H14: at (-1.11, -0.55, -1.36); force (-0.21, 0.07, -0.39)
H15: at (-0.01, -1.03, 1.43); force (-0.17, 0.08, 0.72)
H16: at (0.60, -1.79, -0.02); force (-0.35, 0.55, 0.20)
H17: at (0.56, 1.18, 0.47); force (-0.71, 1.43, 0.05)
H18: at (1.72, 1.15, -1.46); force (-0.03, -0.16, -0.12)
H19: at (2.23, 0.07, 1.93); force (0.08, -0.04, -0.08)
H20: at (2.99, -0.92, -0.55); force (0.21, -0.16, 0.70)

Bond to hydrogen, length, relaxed length, force on H away from its neighbour:
C1–H10 1.05 1.09 1.42
C1–H11 1.08 1.09 0.49
C1–H12 1.08 1.09 0.17
C3–H13 1.12 1.09 -0.63
C3–H14 1.08 1.10 0.36
C4–H15 1.07 1.09 0.71
C4–H16 1.12 1.09 -0.68
C5–H17 1.05 1.09 1.52
O6–H18 0.96 0.96 -0.13
C7–H19 1.08 1.09 -0.09
O8–H20 0.98 0.97 -0.72

## C=C(C)/C=C\N(C)Cc1cccs1

Energy above the relaxed shape: 11.88 eV

C1: at (-1.93, -0.09, -1.54); force (-11.17, -17.82, 11.95)
C2: at (-1.28, 0.69, -2.07); force (10.18, 13.58, -11.41)
C3: at (-2.06, 1.73, -2.99); force (-1.13, -1.58, 9.42)
C4: at (0.27, 0.68, -2.32); force (-11.50, 6.26, -9.48)
C5: at (1.23, 0.12, -1.88); force (7.45, -4.59, 10.34)
N6: at (1.22, -0.38, -0.38); force (-2.38, 0.62, -2.57)
C7: at (2.52, -0.85, 0.02); force (-1.48, -0.29, -3.44)
C8: at (0.35, 0.57, 0.83); force (12.27, -2.74, 0.42)
C9: at (0.21, -0.37, 1.91); force (0.43, 2.08, -9.08)
C10: at (0.58, -0.07, 3.04); force (2.44, 5.55, 7.10)
C11: at (-0.15, -0.86, 3.82); force (2.98, -0.46, 13.71)
C12: at (-0.68, -1.98, 3.49); force (-2.78, -3.16, -4.33)
S13: at (-0.60, -1.73, 1.72); force (-2.56, -4.39, -1.16)
H14: at (-3.16, -0.29, -1.43); force (3.55, 1.10, -0.65)
H15: at (-1.33, -1.07, -0.95); force (-1.78, 2.84, -1.38)
H16: at (-1.84, 2.63, -2.57); force (1.18, 2.93, 0.71)
H17: at (-1.94, 1.76, -3.90); force (1.69, -0.32, -8.57)
H18: at (-3.12, 1.74, -2.76); force (-0.40, -0.89, -0.06)
H19: at (0.38, 1.11, -3.53); force (-0.03, -1.07, 3.52)
H20: at (2.21, 0.26, -2.18); force (1.59, -0.27, -1.11)
H21: at (3.06, -0.02, 0.27); force (2.51, 2.25, 0.73)
H22: at (2.31, -1.38, 0.88); force (0.39, -2.10, 1.88)
H23: at (2.96, -1.38, -0.89); force (-0.41, 0.31, 1.89)
H24: at (1.14, 1.36, 0.86); force (-1.58, -0.13, 0.75)
H25: at (-0.41, 0.62, 0.35); force (-8.92, 1.95, -5.57)
H26: at (0.95, 0.94, 3.39); force (-0.03, -1.34, -0.54)
H27: at (0.19, -0.89, 5.12); force (-1.36, 0.60, -3.36)
H28: at (-1.27, -2.85, 3.84); force (0.85, 1.07, 0.28)

Bond to hydrogen, length, relaxed length, force on H away from its neighbour:
C1–H14 1.25 1.09 -3.72
C1–H15 1.29 1.08 -3.61
C3–H16 1.02 1.09 3.14
C3–H17 0.92 1.09 8.70
C3–H18 1.08 1.09 0.37
C4–H19 1.29 1.08 -3.66
C5–H20 1.03 1.08 1.79
C7–H21 1.02 1.10 3.33
C7–H22 1.03 1.10 2.57
C7–H23 1.14 1.08 -1.81
C8–H24 1.12 1.11 -1.19
C8–H25 0.90 1.08 10.61
C10–H26 1.13 1.08 -1.37
C11–H27 1.34 1.08 -3.61
C12–H28 1.11 1.08 -1.20

## CC(=O)CN(OC(F)(F)F)C(=O)O

Energy above the relaxed shape: 1.20 eV

C1: at (-0.07, -0.76, -2.89); force (0.00, 0.01, -0.04)
C2: at (-0.36, -0.10, -1.57); force (0.05, -0.06, -0.01)
O3: at (-0.91, 0.97, -1.47); force (-0.04, 0.02, 0.00)
C4: at (0.07, -0.87, -0.33); force (-0.03, 0.16, 0.07)
N5: at (-0.11, -0.11, 0.89); force (1.10, 0.15, 0.10)
O6: at (0.76, 1.00, 0.92); force (0.17, -0.04, 0.00)
C7: at (1.70, 0.81, 1.90); force (-0.12, 0.05, -0.11)
F8: at (2.44, -0.27, 1.67); force (0.03, -0.03, 0.01)
F9: at (1.16, 0.69, 3.10); force (0.02, -0.01, 0.03)
F10: at (2.48, 1.87, 1.87); force (0.04, 0.01, 0.02)
C11: at (-1.43, 0.22, 1.20); force (13.20, 10.47, 4.24)
O12: at (-2.24, -0.42, 0.94); force (-14.82, -11.82, -4.92)
O13: at (-1.53, 1.33, 1.93); force (0.34, 1.11, 0.65)
H14: at (1.01, -0.88, -3.01); force (0.00, 0.00, 0.00)
H15: at (-0.52, -1.75, -2.91); force (0.01, 0.00, 0.00)
H16: at (-0.46, -0.15, -3.70); force (0.00, -0.01, -0.01)
H17: at (1.12, -1.15, -0.40); force (-0.02, -0.02, -0.01)
H18: at (-0.52, -1.77, -0.25); force (0.02, -0.03, -0.02)
H19: at (-2.47, 1.42, 2.13); force (0.07, 0.03, 0.00)

Bond to hydrogen, length, relaxed length, force on H away from its neighbour:
C1–H14 1.09 1.09 0.00
C1–H15 1.09 1.09 0.00
C1–H16 1.09 1.09 0.00
C4–H17 1.09 1.09 -0.01
C4–H18 1.08 1.08 0.01
O13–H19 0.97 0.97 -0.07

## O=C(Cc1ccccc1)C(=O)OC(F)(F)F

Energy above the relaxed shape: 0.38 eV

O1: at (-2.05, -0.50, -1.93); force (0.01, -0.01, 0.01)
C2: at (-1.30, -0.90, -1.07); force (-0.01, 0.00, -0.01)
C3: at (-1.61, -0.94, 0.40); force (-0.03, 0.02, -0.03)
C4: at (-0.85, 0.18, 1.08); force (-0.28, -0.27, -0.22)
C5: at (-1.29, 1.49, 0.94); force (0.00, -0.01, -0.01)
C6: at (-0.59, 2.53, 1.54); force (-0.24, 0.42, -0.10)
C7: at (0.57, 2.27, 2.27); force (-1.43, 1.87, -0.70)
C8: at (0.93, 0.98, 2.34); force (5.65, -1.37, 3.54)
C9: at (0.32, -0.08, 1.80); force (-1.73, -1.08, -1.28)
C10: at (0.10, -1.42, -1.45); force (0.01, 0.00, 0.01)
O11: at (0.76, -2.12, -0.75); force (-0.01, 0.01, -0.01)
O12: at (0.45, -0.98, -2.69); force (0.01, 0.00, 0.01)
C13: at (1.68, -1.36, -3.18); force (0.00, 0.02, 0.01)
F14: at (2.66, -0.93, -2.41); force (0.00, 0.00, -0.01)
F15: at (1.76, -2.67, -3.30); force (0.00, -0.01, 0.00)
F16: at (1.80, -0.81, -4.37); force (0.00, -0.01, 0.02)
H17: at (-2.68, -0.81, 0.52); force (-0.01, -0.01, 0.00)
H18: at (-1.30, -1.90, 0.81); force (0.00, 0.01, 0.00)
H19: at (-2.19, 1.70, 0.37); force (0.00, 0.00, 0.00)
H20: at (-0.94, 3.55, 1.43); force (-0.06, 0.00, -0.04)
H21: at (1.11, 3.08, 2.73); force (0.09, -0.19, 0.03)
H22: at (1.92, 0.75, 2.96); force (-2.08, 0.48, -1.30)
H23: at (0.67, -1.10, 1.89); force (0.13, 0.13, 0.10)

Bond to hydrogen, length, relaxed length, force on H away from its neighbour:
C3–H17 1.08 1.08 0.01
C3–H18 1.09 1.09 -0.01
C5–H19 1.09 1.09 0.00
C6–H20 1.08 1.08 0.02
C7–H21 1.08 1.08 -0.08
C8–H22 1.19 1.08 -2.50
C9–H23 1.08 1.08 -0.07

## CC(=O)CC(=S)CCF

Energy above the relaxed shape: 6.41 eV

C1: at (-2.19, 1.93, -0.44); force (-0.57, -2.55, 3.81)
C2: at (-0.70, 1.54, -0.31); force (-22.05, -14.63, 11.41)
O3: at (0.12, 2.02, -0.67); force (22.40, 14.21, -10.77)
C4: at (-0.55, 0.24, 0.60); force (-1.02, -2.40, -0.85)
C5: at (0.89, -0.25, 0.80); force (-12.97, 8.13, 19.29)
S6: at (1.45, -0.08, 2.47); force (-0.75, -0.47, -2.47)
C7: at (1.61, -0.58, -0.06); force (14.67, -6.22, -17.89)
C8: at (1.59, -2.15, -0.32); force (0.84, 0.10, 0.26)
F9: at (0.32, -2.62, -0.54); force (0.55, 0.32, -0.27)
H10: at (-2.20, 2.66, -1.12); force (-0.55, 3.05, -2.22)
H11: at (-2.58, 2.24, 0.64); force (0.79, -0.35, -2.33)
H12: at (-2.83, 1.09, -0.78); force (0.50, 0.35, 0.27)
H13: at (-1.06, -0.61, 0.06); force (0.39, 0.81, -0.05)
H14: at (-1.23, 0.31, 1.48); force (1.15, 0.26, -0.03)
H15: at (2.81, -0.28, 0.09); force (-2.95, -1.00, -0.52)
H16: at (1.30, -0.32, -1.13); force (0.41, 0.55, 1.27)
H17: at (1.99, -2.57, 0.55); force (-0.07, -0.82, 2.00)
H18: at (2.34, -2.52, -1.03); force (-0.77, 0.66, -0.90)

Bond to hydrogen, length, relaxed length, force on H away from its neighbour:
C1–H10 1.00 1.08 3.75
C1–H11 1.19 1.09 -2.47
C1–H12 1.11 1.09 -0.64
C4–H13 1.13 1.10 -0.76
C4–H14 1.11 1.09 -0.71
C7–H15 1.25 1.08 -3.14
C7–H16 1.14 1.10 -1.17
C8–H17 1.05 1.09 1.97
C8–H18 1.10 1.09 -0.17

## CC(C)C[C@](N)(C#N)CO

Energy above the relaxed shape: 0.57 eV

C1: at (-1.87, 0.94, -1.63); force (0.09, 0.41, 0.27)
C2: at (-1.08, 0.64, -0.36); force (0.65, 0.16, 1.07)
C3: at (-0.86, 1.90, 0.58); force (-5.43, 1.80, -7.81)
C4: at (0.29, 0.04, -0.72); force (-0.05, -0.11, -0.08)
C5: at (0.78, -1.08, 0.21); force (0.00, 0.00, -0.03)
N6: at (2.12, -1.48, -0.21); force (0.00, -0.01, 0.01)
C7: at (-0.18, -2.20, 0.16); force (0.01, 0.01, 0.01)
N8: at (-0.92, -3.10, 0.13); force (0.00, -0.01, -0.01)
C9: at (0.91, -0.64, 1.68); force (-0.01, -0.01, 0.00)
O10: at (1.81, 0.42, 1.80); force (0.01, 0.01, 0.00)
H11: at (-2.83, 1.39, -1.39); force (-0.01, 0.01, -0.02)
H12: at (-2.05, 0.03, -2.21); force (0.04, -0.01, 0.09)
H13: at (-1.32, 1.64, -2.27); force (-0.02, -0.01, -0.01)
H14: at (-1.64, -0.09, 0.21); force (-0.02, -0.08, -0.05)
H15: at (-0.44, 2.69, -0.12); force (-0.03, -0.79, 1.14)
H16: at (-1.91, 2.29, 0.77); force (1.28, -0.43, 0.37)
H17: at (-0.32, 1.76, 1.36); force (3.48, -0.92, 5.06)
H18: at (1.06, 0.81, -0.72); force (0.00, 0.00, -0.01)
H19: at (0.25, -0.39, -1.73); force (0.03, -0.01, 0.00)
H20: at (2.15, -1.60, -1.22); force (-0.01, 0.00, 0.01)
H21: at (2.38, -2.37, 0.20); force (0.00, 0.00, 0.00)
H22: at (1.22, -1.51, 2.27); force (0.00, -0.01, 0.01)
H23: at (-0.06, -0.31, 2.06); force (0.00, -0.01, 0.00)
H24: at (2.58, 0.17, 1.28); force (-0.01, 0.01, 0.00)

Bond to hydrogen, length, relaxed length, force on H away from its neighbour:
C1–H11 1.09 1.09 0.01
C1–H12 1.09 1.09 -0.05
C1–H13 1.10 1.10 -0.01
C2–H14 1.08 1.08 0.04
C3–H15 1.14 1.09 -1.26
C3–H16 1.14 1.09 -1.27
C3–H17 0.96 1.09 6.21
C4–H18 1.09 1.09 0.00
C4–H19 1.10 1.10 0.00
N6–H20 1.02 1.02 -0.01
N6–H21 1.01 1.01 0.00
C9–H22 1.10 1.10 0.01
C9–H23 1.09 1.09 0.00
O10–H24 0.96 0.96 -0.01

## CC(=O)C[C@H](C)OC(=O)COC(C)=O

Energy above the relaxed shape: 1.10 eV

C1: at (-3.36, 0.42, 2.06); force (1.82, -1.86, 1.24)
C2: at (-2.21, 1.24, 1.52); force (-1.09, 1.24, 0.65)
O3: at (-2.17, 2.45, 1.72); force (0.15, -0.70, -0.16)
C4: at (-1.16, 0.53, 0.75); force (0.38, -2.67, -0.15)
C5: at (-0.03, 1.43, 0.28); force (-0.37, -0.27, -2.09)
C6: at (-0.41, 2.26, -0.96); force (-3.63, 0.08, 2.97)
O7: at (1.05, 0.61, -0.23); force (0.57, -0.80, 1.49)
C8: at (1.77, 0.02, 0.74); force (1.05, 0.54, 1.42)
O9: at (1.68, 0.23, 1.95); force (-0.27, -0.26, -2.18)
C10: at (2.90, -0.88, 0.20); force (-2.22, -1.83, 1.64)
O11: at (2.58, -1.35, -1.07); force (1.36, 0.48, -2.26)
C12: at (1.50, -2.13, -1.28); force (1.61, 0.85, -0.67)
C13: at (1.30, -2.49, -2.74); force (-1.65, 1.18, -0.32)
O14: at (0.88, -2.46, -0.33); force (-2.11, -1.16, 1.29)
H15: at (-4.08, 1.03, 2.55); force (-0.29, 0.35, 0.22)
H16: at (-2.89, -0.35, 2.84); force (-1.04, 1.52, -1.51)
H17: at (-3.80, -0.18, 1.28); force (-0.13, -0.12, -0.10)
H18: at (-1.66, -0.09, -0.09); force (0.90, 1.12, 1.15)
H19: at (-0.74, -0.29, 1.47); force (-0.57, 1.33, -1.18)
H20: at (0.32, 2.02, 1.09); force (0.25, 0.40, 0.41)
H21: at (-0.78, 1.63, -1.75); force (0.03, -0.34, -0.38)
H22: at (-1.31, 2.88, -0.57); force (1.62, -0.75, -1.05)
H23: at (0.35, 2.88, -1.28); force (1.49, 1.15, -0.58)
H24: at (2.88, -1.79, 0.94); force (0.55, 1.76, -1.09)
H25: at (3.85, -0.35, 0.15); force (-0.06, -0.19, 0.05)
H26: at (2.22, -2.91, -3.18); force (-0.40, 0.31, 0.03)
H27: at (0.43, -3.16, -2.82); force (0.77, -0.08, 0.19)
H28: at (0.90, -1.56, -3.32); force (1.28, -1.28, 0.98)

Bond to hydrogen, length, relaxed length, force on H away from its neighbour:
C1–H15 1.06 1.09 0.50
C1–H16 1.19 1.09 -2.38
C1–H17 1.08 1.09 0.19
C4–H18 1.16 1.09 -1.82
C4–H19 1.17 1.09 -1.86
C5–H20 1.06 1.09 0.62
C6–H21 1.08 1.09 0.47
C6–H22 1.16 1.08 -2.01
C6–H23 1.03 1.09 1.97
C10–H24 1.17 1.08 -2.06
C10–H25 1.09 1.08 -0.15
C13–H26 1.10 1.10 -0.46
C13–H27 1.10 1.09 -0.57
C13–H28 1.17 1.09 -1.95

## CS[C@H](N[C@@H]1CO1)C(=O)O

Energy above the relaxed shape: 0.90 eV

C1: at (0.69, 0.80, -2.13); force (-0.49, -0.62, -0.41)
S2: at (0.04, -0.86, -1.82); force (-0.27, 0.25, -1.09)
C3: at (0.32, -0.99, -0.06); force (-0.52, 0.60, 0.90)
N4: at (-0.21, 0.03, 0.79); force (1.23, 3.94, 0.43)
C5: at (-1.57, 0.45, 0.66); force (1.53, -2.59, 1.43)
C6: at (-2.30, 0.90, 1.80); force (2.00, 1.44, 3.00)
O7: at (-2.43, -0.42, 1.45); force (-0.50, -0.92, -0.42)
C8: at (1.79, -0.99, 0.20); force (-1.91, -6.42, -1.04)
O9: at (2.50, -0.09, 0.29); force (2.64, 3.47, 0.60)
O10: at (2.24, -2.36, 0.14); force (-1.35, 2.34, 0.21)
H11: at (0.17, 1.56, -1.59); force (-0.34, 0.43, 0.53)
H12: at (1.73, 0.82, -1.95); force (1.27, 0.12, 0.57)
H13: at (0.59, 1.02, -3.18); force (-0.39, -0.19, -0.53)
H14: at (-0.17, -1.91, 0.25); force (0.28, -0.52, -0.15)
H15: at (0.40, 0.92, 0.73); force (-1.10, -2.08, 0.16)
H16: at (-1.95, 0.53, -0.29); force (-0.95, 0.57, -2.49)
H17: at (-1.70, 1.12, 2.77); force (-1.08, -0.43, -1.68)
H18: at (-3.13, 1.52, 1.65); force (-1.11, 0.74, -0.08)
H19: at (3.18, -2.29, 0.17); force (1.07, -0.12, 0.06)

Bond to hydrogen, length, relaxed length, force on H away from its neighbour:
C1–H11 1.07 1.09 0.74
C1–H12 1.06 1.08 1.35
C1–H13 1.08 1.09 0.51
C3–H14 1.09 1.09 0.27
N4–H15 1.08 1.01 -2.34
C5–H16 1.03 1.10 2.70
C6–H17 1.16 1.08 -2.04
C6–H18 1.05 1.08 1.33
O10–H19 0.94 0.96 1.06